# Calculated bond strengths (gas phase, 298.15 K, some bonds left out, ±2 kJ/mol)

## N#Cc1ccc(CCO[N+](=O)[O-])cc1

bond: radicals formed | bond dissociation enthalpy (kJ/mol)
C-C: [C]#N + O=[N+]([O-])OCCc1cc[c]cc1 | 558.9
C-H: N#Cc1[c]cc(CCO[N+](=O)[O-])cc1 + [H] (hydrogen atom) | 479.7
C-H: N#Cc1c[c]c(CCO[N+](=O)[O-])cc1 + [H] (hydrogen atom) | 473.9
C-C: N#Cc1cc[c]cc1 + [CH2]CO[N+](=O)[O-] | 433.9
C-H: N#Cc1ccc([CH]CO[N+](=O)[O-])cc1 + [H] (hydrogen atom) | 373.3
C-O: [CH2]Cc1ccc(C#N)cc1 + [O][N+](=O)[O-] | 346.8
C-C: [CH2]c1ccc(C#N)cc1 + [CH2]O[N+](=O)[O-] | 322.1
N-O: N#Cc1ccc(CC[O])cc1 + O=[N+][O-] | 171.2

## FC(F)CBc1cccs1

C-B: [BH]CC(F)F + [c]1cccs1 | 547.4
C-F: [F] (fluorine atom) + F[CH]CBc1cccs1 | 500.6
C-H: FC(F)CBc1cc[c]s1 + [H] (hydrogen atom) | 489.5
C-H: FC(F)CBc1c[c]cs1 + [H] (hydrogen atom) | 484.9
C-H: FC(F)CBc1[c]ccs1 + [H] (hydrogen atom) | 481.1
C-B: [CH2]C(F)F + [BH]c1cccs1 | 442.9
B-H: FC(F)C[B]c1cccs1 + [H] (hydrogen atom) | 438.5
C-H: F[C](F)CBc1cccs1 + [H] (hydrogen atom) | 424.0
C-H: FC(F)[CH]Bc1cccs1 + [H] (hydrogen atom) | 397.7
C-C: F[CH]F + [CH2]Bc1cccs1 | 369.7

## CN(C)c1ccc(OS(=O)(=O)O)o1

C-H: CN(C)c1c[c]c(OS(=O)(=O)O)o1 + [H] (hydrogen atom) | 509.0
C-H: CN(C)c1[c]cc(OS(=O)(=O)O)o1 + [H] (hydrogen atom) | 505.2
C-O: CN(C)c1cc[c]o1 + [O]S(=O)(=O)O | 446.1
C-N: C[N]C + O=S(=O)(O)Oc1cc[c]o1 | 440.7
C-H: [CH2]N(C)c1ccc(OS(=O)(=O)O)o1 + [H] (hydrogen atom) | 387.0
O-H: CN(C)c1ccc(OS([O])(=O)=O)o1 + [H] (hydrogen atom) | 266.6
C-N: [CH3] (methyl radical) + C[N]c1ccc(OS(=O)(=O)O)o1 | 259.6
O-S: CN(C)c1ccc([O])o1 + O=[S](=O)O | 129.1